Enthalpies of isomers, computed (isolated molecules, 298.15 K, machine-learned potential, ±0.2 kcal/mol)

C8H16O3S

isomer: enthalpy above the lowest of these (kcal/mol)
- CS(=O)(=O)[C@H]1CC[C@@H](CCO)C1: 0.0
- CS(=O)(=O)[C@H]1CC[C@H](CCO)C1: 0.1

C12H22N2

- C1CC[C@H]2NCC[C@H]3NCC[C@@H]3[C@H]2C1: 0.0
- C1CC[C@H]2NCC[C@H]3NCC[C@@H]3[C@@H]2C1: 1.3
- C1CC[C@H]2NCC[C@H]3NCC[C@H]3[C@@H]2C1: 1.9
- C1CC[C@H]2NCC[C@@H]3NCC[C@H]3[C@H]2C1: 3.0

C16H14O

- C(=C/Oc1ccccc1)/C=C/c1ccccc1: 0.0
- C(/C=C/c1ccccc1)=C\Oc1ccccc1: 0.5
- C(/C=C\c1ccccc1)=C/Oc1ccccc1: 2.2
- C(=C/c1ccccc1)/C=C/Oc1ccccc1: 2.6